**Proton affinities (calculated, gas phase, 298.15 K, ±3 kJ/mol)**

COC(O)NC(=O)c1ccccc1:

ion formed: atom | proton affinity (kJ/mol)
COC(O)NC(=[OH+])c1ccccc1: O | 909.9

COCNC(=O)c1ccccc1:

COCNC(=[OH+])c1ccccc1: O | 899.0

CS(=O)(=O)C(C#N)NC(=O)c1ccccc1:

CS(=O)(=O)C(C#N)NC(=[OH+])c1ccccc1: O | 867.4
CS(=O)(=O)C(C#[NH+])NC(=O)c1ccccc1: N | 783.6

CS(=O)(=O)C(Cl)NC(=O)c1ccccc1:

CS(=O)(=O)C(Cl)NC(=[OH+])c1ccccc1: O | 870.7

CS(=O)(=O)C(F)NC(=O)c1ccccc1:

CS(=O)(=O)C(F)NC(=[OH+])c1ccccc1: O | 863.2

CS(=O)(=O)C(NC(=O)c1ccccc1)C(=O)O:

CS(=O)(=O)C(NC(=[OH+])c1ccccc1)C(=O)O: O | 887.6

CS(=O)(=O)C(NC(=O)c1ccccc1)C(F)(F)F:

CS(=O)(=O)C(NC(=[OH+])c1ccccc1)C(F)(F)F: O | 879.4

CS(=O)(=O)C(NC(=O)c1ccccc1)C1CC1:

CS(=O)(=O)C(NC(=[OH+])c1ccccc1)C1CC1: O | 910.3